**Proton affinities (calculated, isolated molecules, 298.15 K, ±0.5 kcal/mol)**

NC(F)C(=O)OCS:

| ion formed | atom | proton affinity (kcal/mol) |
| --- | --- | --- |
| [NH3+]C(F)C(=O)OCS | N | 201.2 |
| NC(F)C(=[OH+])OCS | O | 195.0 |
| NC(F)C(=O)OC[SH2+] | S | 183.1 |

NC(F)C(=O)OC[N+](=O)[O-]:

| ion formed | atom | proton affinity (kcal/mol) |
| --- | --- | --- |
| [NH3+]C(F)C(=O)OC[N+](=O)[O-] | N | 198.3 |
| NC(F)C(=[OH+])OC[N+](=O)[O-] | O | 184.3 |

NC(N)C(=O)OCC(F)(F)F:

| ion formed | atom | proton affinity (kcal/mol) |
| --- | --- | --- |
| NC([NH3+])C(=O)OCC(F)(F)F | N | 214.7 |

NC(N)C(=O)OCC1CC1:

| ion formed | atom | proton affinity (kcal/mol) |
| --- | --- | --- |
| NC([NH3+])C(=O)OCC1CC1 | N | 222.5 |
| NC(N)C(=[OH+])OCC1CC1 | O | 212.2 |

NC(N)C(=O)OCCO:

| ion formed | atom | proton affinity (kcal/mol) |
| --- | --- | --- |
| NC([NH3+])C(=O)OCCO | N | 225.2 |
| NC(N)C(=[OH+])OCCO | O | 211.8 |

NC(N)C(=O)OCF:

| ion formed | atom | proton affinity (kcal/mol) |
| --- | --- | --- |
| NC([NH3+])C(=O)OCF | N | 215.7 |